Tautomers (calculated, isolated molecules, 298.15 K, from a machine-learned potential, ±0.5 kcal/mol):

| tautomer A | tautomer B | ΔH (A to B) (kcal/mol) | ΔG (A to B) (kcal/mol) |
| --- | --- | --- | --- |
| CC(O)=CC(=O)OC=[N+]([O-])O | CC(=O)CC(=O)OC[N+](=O)[O-] | -15.8 | -16.4 |
| C=C(O)CC(=O)OC[N+](=O)[O-] | CC(=O)CC(=O)OC[N+](=O)[O-] | -10.4 | -11.2 |
| CC(=O)CCOC(O)=CCCl | CC(=O)CCOC(=O)CCCl | -22.9 | -23.6 |
| C=C(O)CCOC(=O)CCCl | CC(=O)CCOC(=O)CCCl | -11.1 | -12.1 |
| CC(O)=CCOC(=O)CCCl | CC(=O)CCOC(=O)CCCl | -5.9 | -7.5 |
| C=C(O)CCOC(O)=CCCl | CC(=O)CCOC(=O)CCCl | -36.3 | -36.9 |
| CC(=O)CCOC(O)=CCF | CC(=O)CCOC(=O)CCF | -23.4 | -23.6 |
| C=C(O)CCOC(O)=CCF | CC(=O)CCOC(=O)CCF | -36.4 | -36.1 |
| CC(O)=CCOC(=O)CCF | CC(=O)CCOC(=O)CCF | -6.7 | -7.6 |
| C=C(O)CCOC(=O)CCF | CC(=O)CCOC(=O)CCF | -11.5 | -12.6 |
| CC(O)=COC(O)=CB(O)O | CC(=O)COC(=O)CB(O)O | -29.3 | -29.5 |
| C=C(O)COC(O)=CB(O)O | CC(=O)COC(=O)CB(O)O | -33.3 | -33.5 |
| CC(O)=COC(=O)CB(O)O | CC(=O)COC(=O)CB(O)O | -11.1 | -10.9 |
| CC(=O)COC(O)=CB(O)O | CC(=O)COC(=O)CB(O)O | -22.3 | -22.2 |
| CC(O)=COC(=O)CBr | CC(=O)COC(=O)CBr | -8.9 | -9.1 |
| CC(O)=COC(O)=CBr | CC(=O)COC(=O)CBr | -33.0 | -33.3 |
| C=C(O)COC(=O)CBr | CC(=O)COC(=O)CBr | -10.1 | -11.2 |
| CC(=O)COC(O)=CBr | CC(=O)COC(=O)CBr | -23.5 | -23.9 |
| CC(=O)COC(=O)C=C(O)N=[N+]=[N-] | CC(=O)COC(=O)CC(=O)N=[N+]=[N-] | -4.3 | -5.5 |
| C=C(O)COC(=O)CC(=O)N=[N+]=[N-] | CC(=O)COC(=O)CC(=O)N=[N+]=[N-] | -10.3 | -11.3 |
| CC(=O)COC(O)=CC(=O)N=[N+]=[N-] | CC(=O)COC(=O)CC(=O)N=[N+]=[N-] | -7.4 | -8.7 |
| C=C(O)COC(=O)C=C(O)N=[N+]=[N-] | CC(=O)COC(=O)CC(=O)N=[N+]=[N-] | -16.1 | -17.6 |
| CC(O)=COC(=O)CC(C)(C)C | CC(=O)COC(=O)CC(C)(C)C | -9.5 | -9.5 |
| C=C(O)COC(=O)CC(C)(C)C | CC(=O)COC(=O)CC(C)(C)C | -9.9 | -10.9 |
| CC(=O)COC(O)=CC(C)(C)C | CC(=O)COC(=O)CC(C)(C)C | -27.6 | -27.3 |
| C=C(O)COC(O)=CC(C)(C)C | CC(=O)COC(=O)CC(C)(C)C | -40.7 | -40.7 |
| CC(O)=COC(=O)CC(F)(F)F | CC(=O)COC(=O)CC(F)(F)F | -9.1 | -9.2 |
| CC(O)=COC(O)=CC(F)(F)F | CC(=O)COC(=O)CC(F)(F)F | -32.2 | -32.4 |
| C=C(O)COC(=O)CC(F)(F)F | CC(=O)COC(=O)CC(F)(F)F | -10.7 | -11.5 |
| CC(=O)COC(O)=CC(F)(F)F | CC(=O)COC(=O)CC(F)(F)F | -23.3 | -23.6 |
| CC(O)=COC(O)=CC(=N)O | CC(=O)COC(=O)CC(N)=O | -33.5 | -34.3 |
| CC(O)=COC(=O)CC(=N)O | CC(=O)COC(=O)CC(N)=O | -24.8 | -24.6 |
| C=C(O)COC(=O)C=C(N)O | CC(=O)COC(=O)CC(N)=O | -17.2 | -18.6 |
| C=C(O)COC(=O)CC(N)=O | CC(=O)COC(=O)CC(N)=O | -11.9 | -12.6 |
| C=C(O)COC(O)=CC1CC1 | CC(=O)COC(=O)CC1CC1 | -36.5 | -37.6 |
| CC(O)=COC(=O)CC1CC1 | CC(=O)COC(=O)CC1CC1 | -8.9 | -9.0 |
| CC(O)=COC(O)=CC1CC1 | CC(=O)COC(=O)CC1CC1 | -33.1 | -33.1 |
| CC(=O)COC(O)=CC1CC1 | CC(=O)COC(=O)CC1CC1 | -24.9 | -25.1 |
| C=C(O)COC(O)=CCN | CC(=O)COC(=O)CCN | -34.5 | -35.2 |
| C=C(O)COC(=O)CCN | CC(=O)COC(=O)CCN | -10.7 | -11.4 |
| CC(O)=COC(O)=CCN | CC(=O)COC(=O)CCN | -34.5 | -34.8 |
| CC(O)=COC(=O)CCN | CC(=O)COC(=O)CCN | -9.1 | -9.1 |
| CC(=O)COC(O)=CCl | CC(=O)COC(=O)CCl | -23.2 | -23.4 |
| CC(O)=COC(O)=CCl | CC(=O)COC(=O)CCl | -32.4 | -32.8 |
| CC(O)=COC(=O)CCl | CC(=O)COC(=O)CCl | -9.1 | -9.3 |
| C=C(O)COC(O)=CCl | CC(=O)COC(=O)CCl | -34.3 | -35.3 |